## Geometry (calculated, gas phase, Å, at the energy minimum)

### C=C[C@H]1CS[C@H](CB(O)O)C[C@H](F)[C@@H]1NC, C10H19BFNO2S

Rotational constants (GHz): 0.728, 0.268, 0.244

35
C=C[C@H]1CS[C@H](CB(O)O)C[C@H](F)[C@@H]1NC
H 0.318 0.741 2.149
H -3.400 2.350 0.780
H -1.693 0.007 1.180
H -1.441 2.341 -0.493
H -3.708 0.825 -0.060
C -3.253 1.272 0.835
H 3.941 -3.482 0.153
C 2.084 -1.366 2.015
C 1.019 0.815 1.317
C -1.041 1.381 -0.159
H 1.332 -1.566 2.781
H 1.904 1.345 1.678
H -0.485 -1.497 -2.093
C 1.463 -0.569 0.868
H -2.156 -0.011 -1.332
H 1.038 1.703 -0.649
C -0.147 -0.742 -1.383
H -3.791 0.903 1.706
H 2.847 -0.739 2.489
H 3.042 -4.611 1.976
B 2.766 -2.704 1.542
O 3.551 -2.650 0.423
H 2.198 -0.479 0.063
H -2.885 0.656 -3.502
S 0.121 -1.595 0.190
N -1.837 0.992 0.995
C -1.152 0.417 -1.372
H -1.806 1.745 -4.535
F 0.419 2.997 0.739
C -1.020 1.164 -2.666
C -1.951 1.190 -3.619
C 0.403 1.690 0.242
H 0.832 -0.403 -1.730
H -0.093 1.711 -2.816
O 2.581 -3.831 2.289

### C=C[C@H]1CS[C@@H](CB(O)O)C[C@H](F)[C@@H]1NC, C10H19BFNO2S

Rotational constants (GHz): 0.889, 0.257, 0.221

35
C=C[C@H]1CS[C@@H](CB(O)O)C[C@H](F)[C@@H]1NC
H 0.815 1.658 3.068
B 2.190 -3.251 -1.888
H -0.858 2.219 3.033
C 0.381 -1.548 -1.039
C 0.149 2.441 2.685
C -1.576 0.969 0.604
C 1.379 -0.614 -0.366
H -2.210 2.314 -1.021
C 1.024 -2.247 -2.235
H -1.828 0.872 1.662
H 1.033 2.979 0.938
O 3.096 -3.685 -2.816
C -0.093 1.355 0.480
H -4.011 3.431 0.170
H -1.648 -1.201 0.623
C 0.896 0.223 0.808
H 0.255 -2.826 -2.758
H 0.078 1.610 -0.569
N 0.154 2.580 1.235
C -2.423 2.056 0.012
H 1.364 -1.496 -2.956
H 1.777 0.081 -1.112
H -3.641 2.443 1.687
H 2.211 -1.226 -0.011
H 0.055 -2.299 -0.318
C -3.412 2.674 0.654
H 1.779 0.687 1.256
H 0.445 3.390 3.125
H 2.972 -3.293 -3.680
O 2.291 -3.752 -0.627
F 0.376 -0.623 1.797
S -1.127 -0.722 -1.634
H 3.008 -4.385 -0.550
C -1.915 -0.382 -0.042
H -2.989 -0.431 -0.217

### N#C/C(=N/[C@H]1C[C@@H](CO/C=N\O)CCO1)C1CCCCC1, C15H23N3O3

Rotational constants (GHz): 0.742, 0.110, 0.104

44
N#C/C(=N/[C@H]1C[C@@H](CO/C=N\O)CCO1)C1CCCCC1
C -1.936 2.407 -3.686
N -0.900 1.173 0.955
H -0.847 -1.578 1.575
C -1.742 1.514 0.059
O 3.917 -2.277 2.271
H -3.746 0.607 -1.524
C -2.747 0.054 -3.351
O -0.031 -0.755 -0.136
H -3.973 1.744 -3.861
C -2.756 0.264 -1.841
C 4.596 -2.917 3.234
C -2.934 2.192 0.557
H 2.637 -0.826 0.550
C 3.104 -1.134 2.594
C -1.945 2.629 -2.177
H 0.836 1.051 -0.221
H -0.605 -2.657 0.202
H 1.701 -2.960 0.678
C 1.212 -2.238 1.329
N 5.113 -2.517 4.328
H -1.782 -0.367 -3.647
H -1.183 3.357 -1.893
H 3.731 -0.250 2.682
H -2.548 -0.672 -1.321
O 4.956 -1.134 4.546
C 2.091 -0.989 1.483
C -1.710 1.309 -1.434
C -0.156 -1.848 0.773
H -0.728 0.919 -1.702
H 2.608 -1.306 3.550
H -2.911 3.044 -1.878
H 0.563 0.042 2.610
H -2.938 1.201 -5.172
H 4.756 -3.962 3.007
H 1.770 1.120 1.933
H -0.943 2.067 -3.996
C 0.301 0.453 0.521
C 1.194 0.215 1.735
H 5.407 -1.021 5.384
H 1.077 -2.718 2.302
C -2.973 1.366 -4.094
H -3.510 -0.676 -3.626
N -3.903 2.725 0.897
H -2.122 3.352 -4.197

### CC(C)c1cnc(-c2ccccc2)nc1, C13H14N2

Rotational constants (GHz): 2.150, 0.267, 0.250

29
CC(C)c1cnc(-c2ccccc2)nc1
H -0.235 2.753 1.636
H 2.487 -3.215 0.405
C -0.090 0.875 -0.284
N -0.029 0.122 -1.387
C 0.174 -1.791 0.043
H -0.473 5.202 1.339
H -1.809 -3.647 0.426
H 1.625 -3.241 1.943
C 1.626 -3.633 0.925
H 1.748 -4.714 0.983
C 0.097 -0.908 1.116
C -0.878 -3.882 0.938
H -0.499 4.672 -2.909
C -0.294 3.183 0.648
C -0.232 2.338 -0.462
C 0.102 -1.190 -1.208
C -0.427 4.555 0.475
H 0.360 -3.709 -0.796
H 0.142 -1.269 2.137
H 0.152 -1.795 -2.107
C -0.501 5.095 -0.805
C -0.307 2.885 -1.745
H -0.946 -3.493 1.955
C -0.441 4.257 -1.913
H -0.258 2.225 -2.598
N -0.032 0.408 0.971
C 0.323 -3.281 0.209
H -0.782 -4.965 1.001
H -0.604 6.163 -0.938

### CC(=O)O[C@H]1C[C@H]1N(C)C, C7H13NO2

Rotational constants (GHz): 2.126, 0.922, 0.789

23
CC(=O)O[C@H]1C[C@H]1N(C)C
H -1.638 -1.281 3.352
H 0.803 -2.569 -1.683
H 1.595 -1.768 0.623
H 0.735 1.627 0.583
O 1.072 -0.021 2.409
H -0.910 0.204 4.023
H -0.847 -1.878 -1.273
O -0.353 -1.201 1.130
C 0.450 1.847 -0.442
N -0.120 0.661 -1.065
C 0.225 -1.828 -1.152
H -0.290 2.647 -0.445
H -1.185 1.744 -2.494
H -0.896 0.049 -2.906
H 1.343 2.202 -0.979
C 0.683 -1.381 0.193
H -1.974 0.270 2.598
H 0.422 1.231 -3.043
C 0.785 -0.440 -0.971
C -0.458 0.934 -2.452
H 1.798 -0.269 -1.339
C -0.027 -0.472 2.215
C -1.212 -0.309 3.117

### CC(=O)O[C@H]1C[C@@H]1N(C)C, C7H13NO2

Rotational constants (GHz): 2.686, 0.772, 0.644

23
CC(=O)O[C@H]1C[C@@H]1N(C)C
H -1.060 0.355 -4.336
H 2.501 0.700 0.287
C -1.236 -0.976 1.174
H -1.445 1.068 0.295
H 0.856 -0.921 3.147
H -1.026 -1.276 -3.624
H -1.577 -0.644 2.142
H 2.177 2.006 1.444
C 1.708 1.280 0.782
C -1.433 -0.271 -3.533
C -1.027 0.316 -2.216
H 0.682 -1.142 0.076
H 1.139 1.803 0.017
H 2.035 0.394 3.247
O -1.517 -0.419 -1.193
H -2.516 -0.348 -3.585
O -0.361 1.305 -2.062
H 2.317 -0.962 2.138
H -1.518 -1.975 0.880
N 0.816 0.429 1.556
C -1.162 0.047 0.093
C 1.547 -0.307 2.572
C 0.099 -0.460 0.699